Geometry of O=C(O)C[C@H](NF)C(=O)O, C4H6FNO4, computed (isolated molecules, Å, at the energy minimum):

16
O=C(O)C[C@H](NF)C(=O)O
C 0.628 -0.400 0.683
O 0.045 0.190 2.890
H -0.684 0.174 3.522
H -1.134 2.482 -0.779
H 0.552 -1.021 -2.562
C -0.550 0.778 -1.263
F 2.024 -0.148 -1.734
O -1.574 -0.682 1.612
O -0.741 1.721 -0.331
O -0.815 0.923 -2.426
C -0.435 -0.315 1.742
N 0.964 -1.109 -1.633
H -0.815 -1.223 -0.660
H 1.301 0.449 0.764
H 1.213 -1.300 0.879
C 0.021 -0.519 -0.702

Rotational constants (GHz): 2.020, 0.926, 0.766